Geometry (calculated, gas phase, Å, at the energy minimum)

33
C14H10F3N3O3
N -1.5101 -1.0389 2.2395
C -2.1085 -0.4604 -0.0671
C -1.2670 1.2233 1.4041
H -0.9145 1.5237 2.3796
H 3.5111 0.3584 -1.3674
H -1.0939 3.1589 0.4772
H -0.9403 -2.8906 2.8376
C 2.7262 -0.2812 -0.9953
H 2.3357 -1.3058 -2.8322
F 3.1060 -0.3833 3.0349
O 3.0323 0.7181 1.0939
C 2.3365 -0.2016 0.3416
C 2.0706 -1.2020 -1.7902
H -2.4628 -1.4665 -0.2572
F 1.6310 1.1612 2.7793
C 2.8524 0.7729 2.4414
H -3.4191 1.7030 -3.0047
H -2.3753 2.9291 -3.7780
O -1.9050 2.5530 -1.8653
C 1.0725 -1.9964 -1.2297
C -1.3621 2.1191 0.3682
N -2.2226 0.4099 -1.0856
F 3.7104 1.6723 2.8924
H -1.7756 1.2707 -3.4940
C -1.6104 -0.1181 1.1788
H 0.5372 -2.7410 -1.7983
C 0.7640 -1.8041 0.1054
C -0.2986 -2.6349 0.7534
C -0.9351 -2.1566 2.0367
O -0.6293 -3.7058 0.2891
C -1.8384 1.6507 -0.8692
C -2.4023 2.0738 -3.1120
N 1.3850 -0.9110 0.8934

Structure: COc1ccc(/N=C\C(=O)c2cccc(OC(F)(F)F)n2)cn1

17
C5H10ClN
C -1.0613 -0.4333 -0.3017
Cl -0.3001 -1.1310 3.6449
H -1.1101 -2.2312 1.7396
C -0.2041 -0.1247 -1.2793
N 1.1192 1.7482 -2.0340
C -0.8908 -0.1535 1.1631
H -1.9641 -0.9685 -0.5750
H 1.2936 0.8422 -0.0889
C -0.4188 -1.4052 1.8821
H 0.4293 2.4259 -1.7383
H -1.8434 0.1571 1.5935
H 1.9023 -0.0771 -1.4550
H -0.4618 -0.3919 -2.2976
H -0.1777 0.6491 1.3413
H 0.5680 -1.7058 1.5420
H 2.0191 2.2076 -2.0006
C 1.1006 0.5922 -1.1361

Structure: NC/C=C\CCCl

21
C9H9NO2
H 1.2914 -1.5395 -1.0409
H -1.7969 -1.1701 1.0696
H -0.1935 -1.9341 1.0503
N 1.0350 2.6370 1.8883
O -1.9380 -0.9410 -1.3939
C 1.0837 0.2368 1.7688
C -0.7715 1.4210 0.8676
H -0.6165 3.5512 1.0754
H -1.7273 1.4546 0.3617
C -0.1470 2.5949 1.2652
C 0.3616 -1.3803 -1.5631
C -0.7817 -1.0922 0.6854
O -0.7316 -1.1954 -3.6567
C -0.8580 -1.1400 -0.8260
H 1.2408 -1.5654 -3.5018
H 2.5810 1.5104 2.6366
C 0.3462 -1.3908 -2.9188
C 1.6259 1.4660 2.1291
C -0.1464 0.2027 1.1235
H -1.4720 -1.0485 -3.0182
H 1.6150 -0.6773 1.9976

Structure: O=C(/C=C\O)Cc1ccncc1